# Deprotonation enthalpies of CC(C)(C)c1cc(S)cc(S(C)(=O)=O)c1, calculated (gas phase, 298.15 K, ±0.6 kcal/mol)

| ion formed | atom | deprotonation enthalpy (kcal/mol) |
| --- | --- | --- |
| CC(C)(C)c1cc([S-])cc(S(C)(=O)=O)c1 | S | 329.3 |
| [CH2-]S(=O)(=O)c1cc(S)cc(C(C)(C)C)c1 | C | 360.9 |